# Conformers of CN(C)[C@H]1CNC[C@@](N)(CC[Si](C)(C)C)C1 (computed, isolated molecules, atoms numbered as in the SMILES, hydrogens last, from a machine-learned potential, ±0.004 eV)

| conformer | shape | ΔE (eV) |
| --- | --- | --- |
| 1 | C1-N2-C4-C5 -72°; C7-C8-N9-H29 -175°; C7-C8-C10-C11 62°; C8-C10-C11-Si12 180°; C10-C11-Si12-C13 61°; N2 on C4 equatorial; N9 on C8 axial; C10 on C8 equatorial | 0.000 |
| 2 | C1-N2-C4-C5 -177°; C7-C8-N9-H29 -64°; C7-C8-C10-C11 -58°; C8-C10-C11-Si12 -173°; C10-C11-Si12-C13 60°; N2 on C4 equatorial; N9 on C8 axial; C10 on C8 equatorial | 0.031 |
| 3 | C1-N2-C4-C5 -72°; C7-C8-N9-H29 64°; C7-C8-C10-C11 61°; C8-C10-C11-Si12 180°; C10-C11-Si12-C13 62°; N2 on C4 equatorial; N9 on C8 axial; C10 on C8 equatorial | 0.053 |
| 4 | C1-N2-C4-C5 73°; C7-C8-N9-H29 60°; C7-C8-C10-C11 55°; C8-C10-C11-Si12 173°; C10-C11-Si12-C13 175°; N2 on C4 equatorial; N9 on C8 axial; C10 on C8 equatorial | 0.080 |
| 5 | C1-N2-C4-C5 -73°; C7-C8-N9-H29 -174°; C7-C8-C10-C11 166°; C8-C10-C11-Si12 66°; C10-C11-Si12-C13 40°; N2 on C4 equatorial; N9 on C8 axial; C10 on C8 equatorial | 0.096 |